# Reaction enthalpies from bond strengths (calculated, gas phase, 298.15 K, bond dissociation enthalpies in kcal/mol, ±0.4 kcal/mol)

CS[SiH2]CNC(C)=O + Cl (hydrogen chloride) -> CC(=O)Cl (acetyl chloride) + CS[SiH2]CN
Broken: C-N in CS[SiH2]CNC(C)=O 94.4, Cl-H in Cl (hydrogen chloride) 103.0
Formed: C-Cl in CC(=O)Cl (acetyl chloride) 84.2, N-H in CS[SiH2]CN 96.2
ΔH = 197.4 - 180.4 = 17.0 kcal/mol

C[SiH2]Br + Cl (hydrogen chloride) -> C[SiH2]Cl + Br (hydrogen bromide)
Broken: Si-Br in C[SiH2]Br 96.4, Cl-H in Cl (hydrogen chloride) 103.0
Formed: Si-Cl in C[SiH2]Cl 112.9, Br-H in Br (hydrogen bromide) 87.2
ΔH = 199.4 - 200.1 = -0.7 kcal/mol